**Reaction enthalpies from bond strengths, calculated (isolated molecules, 298.15 K, bond dissociation enthalpies in kJ/mol, machine-learned potential, ±3 kJ/mol)**

CCc1ccc2ccc(C(=O)O)cc2n1 + N (ammonia) -> NO (hydroxylamine) + CCc1ccc2ccc(C=O)cc2n1; broken O-C in CCc1ccc2ccc(C(=O)O)cc2n1 457.7, N-H in N (ammonia) 448.6; formed O-N in NO (hydroxylamine) 265.9, C-H in CCc1ccc2ccc(C=O)cc2n1 382.2; ΔH 906.3 - 648.1 = 258.2 kJ/mol

CCc1ccc2ccc(C(=O)O)nc2c1 + O (water) -> OO (hydrogen peroxide) + CCc1ccc2ccc(C=O)nc2c1; broken O-C in CCc1ccc2ccc(C(=O)O)nc2c1 472.5, O-H in O (water) 496.4; formed O-O in OO (hydrogen peroxide) 209.5, C-H in CCc1ccc2ccc(C=O)nc2c1 390.9; ΔH 968.9 - 600.4 = 368.5 kJ/mol